# Computed heats of reaction (isolated molecules, 298.15 K, ±0.03 eV)

| reaction | heat of reaction (eV) | Gibbs energy of reaction (eV) |
| --- | --- | --- |
| C1Cc2nnsc2C1 + chlorine (ClCl) = ClC1Cc2nnsc2C1 + hydrogen chloride (Cl) | -1.272 | -1.249 |
| C1Cc2nnsc2C1 + chlorine (ClCl) = ClC1CCc2snnc21 + hydrogen chloride (Cl) | -1.258 | -1.236 |
| C1Cc2nnsc2CN1 + chlorine (ClCl) = ClC1Cc2nnsc2CN1 + hydrogen chloride (Cl) | -1.504 | -1.477 |
| C1Cc2nnsc2CN1 + chlorine (ClCl) = ClC1NCCc2nnsc21 + hydrogen chloride (Cl) | -1.455 | -1.432 |